# Computed conformers (isolated molecules, atoms numbered as in the SMILES, hydrogens last, from a machine-learned potential, ±0.1 kcal/mol)

## COC[C@H]1C=CCC[C@@H]1Br

conformer	shape	ΔE (kcal/mol)
1	C1-O2-C3-C4 -179°; O2-C3-C4-C5 -64°	0.00
2	C1-O2-C3-C4 -178°; O2-C3-C4-C5 63°	0.42
3	C1-O2-C3-C4 -178°; O2-C3-C4-C5 173°	0.50
4	C1-O2-C3-C4 -73°; O2-C3-C4-C5 178°	1.16
5	C1-O2-C3-C4 177°; O2-C3-C4-C5 -70°	1.56

## C=CCc1ccc(F)cc1

conformer	shape	ΔE (kcal/mol)
1	C1-C2-C3-C4 0°; C2-C3-C4-C5 -89°	0.00
2	C1-C2-C3-C4 119°; C2-C3-C4-C5 -55°	0.08

19
C=CCc1ccc(F)cc1 conformer 1, 0.00 kcal/mol
C -1.53 1.93 0.75
C -2.22 1.07 -0.00
C -1.67 -0.19 -0.63
C -0.22 -0.44 -0.34
C 0.77 0.07 -1.18
C 2.12 -0.12 -0.91
C 2.47 -0.84 0.22
F 3.77 -1.04 0.49
C 1.52 -1.37 1.08
C 0.17 -1.16 0.79
H -0.48 1.77 0.97
H -2.00 2.81 1.16
H -3.26 1.26 -0.20
H -2.26 -1.04 -0.28
H -1.83 -0.14 -1.71
H 0.49 0.64 -2.06
H 2.90 0.27 -1.55
H 1.83 -1.92 1.95
H -0.58 -1.56 1.45

19
C=CCc1ccc(F)cc1 conformer 2, 0.08 kcal/mol
C 0.41 -2.84 -1.61
C 0.88 -1.99 -0.70
C 1.13 -0.54 -0.95
C 0.29 0.36 -0.07
C -1.10 0.22 -0.04
C -1.89 1.04 0.75
C -1.27 2.01 1.52
F -2.03 2.81 2.29
C 0.10 2.18 1.53
C 0.87 1.34 0.72
H 0.25 -3.89 -1.37
H 0.19 -2.52 -2.61
H 1.09 -2.35 0.31
H 2.18 -0.31 -0.77
H 0.92 -0.32 -2.00
H -1.57 -0.55 -0.64
H -2.96 0.94 0.78
H 0.55 2.94 2.14
H 1.95 1.46 0.72

## C=C/C=N/P(C)C

conformer	shape	ΔE (kcal/mol)
1	C1-C2-C3-N4 -179°; C3-N4-P5-C6 -132°	0.00
2	C1-C2-C3-N4 180°; C3-N4-P5-C6 -130°	0.42
3	C1-C2-C3-N4 0°; C3-N4-P5-C6 -129°	2.94

17
C=C/C=N/P(C)C conformer 1, 0.00 kcal/mol
C -2.82 -1.92 -0.61
C -2.34 -0.80 -0.06
C -1.02 -0.28 -0.39
N -0.57 0.78 0.15
P 0.93 1.49 -0.28
C 1.56 1.74 1.42
C 1.98 0.07 -0.77
H -2.24 -2.48 -1.32
H -3.80 -2.31 -0.35
H -2.91 -0.23 0.66
H -0.46 -0.87 -1.13
H 1.55 0.81 1.99
H 2.57 2.13 1.37
H 0.93 2.48 1.93
H 1.90 -0.75 -0.06
H 1.73 -0.28 -1.77
H 3.02 0.42 -0.80

17
C=C/C=N/P(C)C conformer 2, 0.42 kcal/mol
C 1.59 -0.57 -3.29
C 1.11 -0.93 -2.09
C 0.53 0.05 -1.18
N 0.07 -0.29 -0.04
P -0.61 0.99 0.94
C 0.31 0.62 2.48
C -2.18 0.16 1.35
H 2.03 -1.29 -3.96
H 1.56 0.46 -3.61
H 1.14 -1.95 -1.75
H 0.50 1.09 -1.54
H 0.26 -0.45 2.71
H 1.35 0.92 2.37
H -0.13 1.19 3.29
H -2.00 -0.86 1.69
H -2.83 0.14 0.48
H -2.69 0.73 2.14

17
C=C/C=N/P(C)C conformer 3, 2.94 kcal/mol
C -1.35 -2.80 -0.39
C -1.87 -1.91 0.46
C -1.30 -0.58 0.70
N -0.24 -0.18 0.11
P 0.30 1.43 0.50
C 0.48 2.05 -1.21
C 2.05 1.02 0.83
H -0.45 -2.55 -0.95
H -1.80 -3.77 -0.54
H -2.77 -2.16 1.02
H -1.83 0.06 1.41
H 1.04 1.33 -1.82
H -0.50 2.21 -1.65
H 1.01 3.00 -1.19
H 2.46 0.40 0.04
H 2.62 1.95 0.90
H 2.13 0.50 1.78

## C=C/C=N\P(C)C

conformer	shape	ΔE (kcal/mol)
1	C1-C2-C3-N4 -174°; C3-N4-P5-C6 76°	0.00
2	C1-C2-C3-N4 25°; C3-N4-P5-C6 161°	3.30

17
C=C/C=N\P(C)C conformer 1, 0.00 kcal/mol
C -3.11 -0.90 -0.68
C -1.79 -0.83 -0.50
C -1.21 -0.57 0.82
N 0.02 -0.38 1.11
P 1.26 -0.40 -0.10
C 0.96 1.24 -0.87
C 2.66 0.06 0.97
H -3.79 -0.75 0.15
H -3.54 -1.11 -1.65
H -1.11 -0.99 -1.33
H -1.92 -0.56 1.64
H 0.83 2.01 -0.11
H 1.82 1.50 -1.49
H 0.08 1.21 -1.51
H 3.53 0.26 0.35
H 2.89 -0.77 1.64
H 2.42 0.94 1.57

17
C=C/C=N\P(C)C conformer 2, 3.30 kcal/mol
C 1.51 -1.94 -0.44
C 0.55 -1.80 -1.35
C -0.80 -1.26 -1.11
N -1.23 -0.47 -0.20
P -0.37 0.28 1.07
C -1.57 1.60 1.43
C 0.89 1.29 0.21
H 2.45 -2.42 -0.69
H 1.38 -1.62 0.59
H 0.72 -2.18 -2.36
H -1.55 -1.63 -1.81
H -1.15 2.27 2.18
H -2.48 1.16 1.83
H -1.81 2.17 0.53
H 1.23 2.07 0.90
H 0.46 1.77 -0.68
H 1.75 0.70 -0.09

## NCC[C@H](N)CC(F)(F)F

conformer	shape	ΔE (kcal/mol)
1	H11-N1-C2-C3 79°; N1-C2-C3-C4 -53°; C2-C3-C4-N5 -51°; C3-C4-N5-H18 -179°; C3-C4-C6-C7 -169°	0.00
2	H11-N1-C2-C3 -61°; N1-C2-C3-C4 -57°; C2-C3-C4-N5 77°; C3-C4-N5-H18 -67°; C3-C4-C6-C7 -161°; hydrogen bond N5-H···N1 2.27 Å	0.03
3	H11-N1-C2-C3 -62°; N1-C2-C3-C4 -57°; C2-C3-C4-N5 75°; C3-C4-N5-H18 -66°; C3-C4-C6-C7 -64°; hydrogen bond N5-H···N1 2.24 Å	0.24
4	H11-N1-C2-C3 -178°; N1-C2-C3-C4 -50°; C2-C3-C4-N5 -48°; C3-C4-N5-H18 -175°; C3-C4-C6-C7 -66°	0.40
5	H11-N1-C2-C3 169°; N1-C2-C3-C4 61°; C2-C3-C4-N5 -173°; C3-C4-N5-H18 58°; C3-C4-C6-C7 -162°	0.69

## O=S(=O)(Nc1ccc(F)c(F)n1)[C@H]1CCCC[C@@H]2CCCC[C@H]2C1

conformer	shape	ΔE (kcal/mol)
1	O1-S2-N4-C5 -170°; S2-N4-C5-C6 -36°; O1-S2-C13-C14 -68°; C17 on C18 equatorial; C24 on C23 equatorial	0.00
2	O1-S2-N4-C5 -38°; S2-N4-C5-C6 40°; O1-S2-C13-C14 -74°; C17 on C18 equatorial; C24 on C23 equatorial	0.79
3	O1-S2-N4-C5 178°; S2-N4-C5-C6 -57°; O1-S2-C13-C14 57°; C17 on C18 equatorial; C24 on C23 equatorial	2.10
4	O1-S2-N4-C5 161°; S2-N4-C5-C6 -137°; O1-S2-C13-C14 -73°; C17 on C18 equatorial; C24 on C23 equatorial	2.78
5	O1-S2-N4-C5 -30°; S2-N4-C5-C6 136°; O1-S2-C13-C14 176°; C17 on C18 equatorial; C24 on C23 equatorial	4.48